## Calculated isomers of C7H14BrN (gas phase, 298.15 K, ±0.4 kcal/mol)

| isomer | relative enthalpy (kcal/mol) |
| --- | --- |
| NC[C@H](Br)CCC1CC1 | 21.3 |
| CC(C)/C=C/N(C)CBr | 16.2 |
| C=C(C)[C@H](Br)CCCN | 13.4 |
| C/N=C(\Br)CC(C)(C)C | 5.1 |
| N[C@H]1CCCC[C@H](Br)C1 | 0.0 |
| CN(C)[C@H](Br)CC1CC1 | 26.4 |